# Reaction enthalpies from bond strengths (computed, isolated molecules, 298.15 K, bond dissociation enthalpies in kJ/mol, ±2 kJ/mol)

O=C1CCCC1C1CCC1 + CCl -> CC1CCCC1=O + ClC1CCC1
Broken: C-C in O=C1CCCC1C1CCC1 344.1, C-Cl in CCl 349.7
Formed: C-C in CC1CCCC1=O 342.5, C-Cl in ClC1CCC1 365.0
ΔH = 693.8 - 707.5 = -13.7 kJ/mol